Acidities, computed (isolated molecules, 298.15 K, ±2 kJ/mol)

CC(=O)C(=O)OCc1ccccc1:

ion formed: atom | deprotonation enthalpy (kJ/mol)
[CH2-]C(=O)C(=O)OCc1ccccc1: C | 1479.4

CC(=O)C(C)(C)C1CCC(N(C)CS(N)(=O)=O)CC([Si](C)(C)C)C1:

CC(=O)C(C)(C)C1CCC(N(C)CS([NH-])(=O)=O)CC([Si](C)(C)C)C1: N | 1418.3
[CH2-]C(=O)C(C)(C)C1CCC(N(C)CS(N)(=O)=O)CC([Si](C)(C)C)C1: C | 1452.9
CC(=O)C(C)(C)C1CCC(N(C)[CH-]S(N)(=O)=O)CC([Si](C)(C)C)C1: C | 1527.3

CC(=O)C(C)(C)c1ccncc1:

[CH2-]C(=O)C(C)(C)c1ccncc1: C | 1503.0